**Bond strengths (computed, gas phase, 298.15 K, some bonds left out, ±2 kJ/mol)**

CC(C)CC=Cc1cccc(S)c1

bond	radicals formed	bond dissociation enthalpy (kJ/mol)
C-C	[CH3] + C[CH]CC=Cc1cccc(S)c1	372
C-C	C[CH]C + [CH2]C=Cc1cccc(S)c1	290
C-C	[CH2]C(C)C + [CH]=Cc1cccc(S)c1	424
C-C	[CH]=CCC(C)C + Sc1c[c]ccc1	489
C-S	CC(C)CC=Cc1c[c]ccc1 + [SH]	366
C-H	[CH2]C(C)CC=Cc1cccc(S)c1 + [H]	425
C-H	C[C](C)CC=Cc1cccc(S)c1 + [H]	407
C-H	CC(C)[CH]C=Cc1cccc(S)c1 + [H]	337
C-H	CC(C)C[C]=Cc1cccc(S)c1 + [H]	450
C-H	CC(C)CC=[C]c1cccc(S)c1 + [H]	435
C-H	CC(C)CC=Cc1[c]ccc(S)c1 + [H]	475
C-H	CC(C)CC=Cc1c[c]cc(S)c1 + [H]	471
C-H	CC(C)CC=Cc1cc[c]c(S)c1 + [H]	473
S-H	CC(C)CC=Cc1cccc([S])c1 + [H]	336
C-H	CC(C)CC=Cc1[c]c(S)ccc1 + [H]	469

NN1CCOC(O)C1

bond	radicals formed	bond dissociation enthalpy (kJ/mol)
N-N	[NH2] + OC1C[N]CCO1	272
C-O	NN1C[CH]OCC1 + [OH]	418
N-H	[NH]N1CCOC(O)C1 + [H]	344
C-H	NN1[CH]COC(O)C1 + [H]	397
C-H	NN1C[CH]OC(O)C1 + [H]	404
C-H	NN1CCO[C](O)C1 + [H]	399
O-H	NN1CCOC([O])C1 + [H]	443
C-H	NN1[CH]C(O)OCC1 + [H]	394

CC(=O)C=NOC(=O)CC=O

bond	radicals formed	bond dissociation enthalpy (kJ/mol)
C-C	[CH3] + O=[C]C=NOC(=O)CC=O	372
C-C	C[C]=O + [CH]=NOC(=O)CC=O	373
N-O	CC(=O)C=[N] + [O]C(=O)CC=O	217
C-O	CC(=O)C=N[O] + O=[C]CC=O	296
C-C	CC(=O)C=NO[C]=O + [CH2]C=O	347
C-C	[CH2]C(=O)ON=CC(C)=O + [CH]=O	323
C-H	[CH2]C(=O)C=NOC(=O)CC=O + [H]	401
C-H	CC(=O)[C]=NOC(=O)CC=O + [H]	441
C-H	CC(=O)C=NOC(=O)[CH]C=O + [H]	381
C-H	CC(=O)C=NOC(=O)C[C]=O + [H]	377

CC(=O)Oc1cccc(C(=O)CCO)c1

bond	radicals formed	bond dissociation enthalpy (kJ/mol)
C-C	[CH3] + O=[C]Oc1cccc(C(=O)CCO)c1	393
C-O	C[C]=O + [O]c1cccc(C(=O)CCO)c1	323
C-O	CC([O])=O + O=C(CCO)c1c[c]ccc1	419
C-C	CC(=O)Oc1c[c]ccc1 + O=[C]CCO	416
C-C	CC(=O)Oc1cccc([C]=O)c1 + [CH2]CO	365
C-C	[CH2]C(=O)c1cccc(OC(C)=O)c1 + [CH2]O	350
C-O	[CH2]CC(=O)c1cccc(OC(C)=O)c1 + [OH]	405
C-H	[CH2]C(=O)Oc1cccc(C(=O)CCO)c1 + [H]	412
C-H	CC(=O)Oc1[c]ccc(C(=O)CCO)c1 + [H]	477
C-H	CC(=O)Oc1c[c]cc(C(=O)CCO)c1 + [H]	473
C-H	CC(=O)Oc1cc[c]c(C(=O)CCO)c1 + [H]	472
C-H	CC(=O)Oc1cccc(C(=O)[CH]CO)c1 + [H]	394
C-H	CC(=O)Oc1cccc(C(=O)C[CH]O)c1 + [H]	398
O-H	CC(=O)Oc1cccc(C(=O)CC[O])c1 + [H]	451
C-H	CC(=O)Oc1[c]c(C(=O)CCO)ccc1 + [H]	470

CN(C)C1CCO1

bond	radicals formed	bond dissociation enthalpy (kJ/mol)
C-N	[CH3] + C[N]C1CCO1	337
C-N	C[N]C + [CH]1CCO1	349
C-H	[CH2]N(C)C1CCO1 + [H]	392
C-H	CN(C)[C]1CCO1 + [H]	392
C-H	CN(C)C1[CH]CO1 + [H]	424
C-H	CN(C)C1C[CH]O1 + [H]	398

CC(=O)NCOC(=O)C(O)C1CC1

bond	radicals formed	bond dissociation enthalpy (kJ/mol)
C-C	[CH3] + O=[C]NCOC(=O)C(O)C1CC1	374
C-N	C[C]=O + [NH]COC(=O)C(O)C1CC1	411
C-N	CC([NH])=O + [CH2]OC(=O)C(O)C1CC1	416
C-O	CC(=O)NC[O] + O=[C]C(O)C1CC1	430
C-C	CC(=O)NCO[C]=O + O[CH]C1CC1	376
C-O	CC(=O)NCOC(=O)[CH]C1CC1 + [OH]	361
C-C	CC(=O)NCOC(=O)[CH]O + [CH]1CC1	356
C-H	[CH2]C(=O)NCOC(=O)C(O)C1CC1 + [H]	412
N-H	CC(=O)[N]COC(=O)C(O)C1CC1 + [H]	466
C-H	CC(=O)N[CH]OC(=O)C(O)C1CC1 + [H]	413
C-H	CC(=O)NCOC(=O)[C](O)C1CC1 + [H]	341
O-H	CC(=O)NCOC(=O)C([O])C1CC1 + [H]	464
C-H	CC(=O)NCOC(=O)C(O)[C]1CC1 + [H]	454
C-H	CC(=O)NCOC(=O)C(O)C1[CH]C1 + [H]	457